Proton affinities (calculated, isolated molecules, 298.15 K, ±0.02 eV)

**C=Cc1cc(C#N)c(N(C)C)o1**

ion formed: atom, proton affinity (eV)
- C=Cc1cc(C#[NH+])c(N(C)C)o1: N, 9.148
- C=Cc1cc(C#N)c([NH+](C)C)o1: N, 9.007

**C=Cc1cc(C#N)oc1Cc1ccccc1**

- C=Cc1cc(C#[NH+])oc1Cc1ccccc1: N, 8.497

**C=Cc1cc(C(=O)OC)c(Cl)o1**

- C=Cc1cc(C(=[OH+])OC)c(Cl)o1: O, 8.894
- C=Cc1cc(C(=O)[OH+]C)c(Cl)o1: O, 7.933

**C=Cc1cc(Cl)oc1S(C)(=O)=O**

- C=Cc1cc(Cl)oc1S(C)(=O)=[OH+]: O, 8.468

**C=Cc1cc(NC(C)=O)c(S(C)(=O)=O)o1**

- C=Cc1cc(NC(C)=[OH+])c(S(C)(=O)=O)o1: O, 9.164
- C=Cc1cc(NC(C)=O)c(S(C)(=O)=[OH+])o1: O, 8.922

**C=Cc1cc(OC(C)=O)c(C(N)=O)o1**

- C=Cc1cc(OC(C)=O)c(C(N)=[OH+])o1: O, 9.648

**C=Cc1cc(S(C)(=O)=O)oc1CC**

- C=Cc1cc(S(C)(=O)=[OH+])oc1CC: O, 8.599